Tautomeric equilibria, computed (gas phase, 298.15 K, machine-learned potential, ±0.03 eV):

tautomer A: tautomer B; ΔH (A to B) (eV); ΔG (A to B) (eV); B at equilibrium (%)
CC(=O)Nc1cccc(C(=O)OCS(C)(=O)=O)c1: C=C(O)Nc1cccc(C(=O)OCS(C)(=O)=O)c1; 1.093; 1.119; <1
CC(=O)Nc1cccc(C(=O)OCS(C)(=O)=O)c1: CC(O)=Nc1cccc(C(=O)OCS(C)(=O)=O)c1; 0.425; 0.447; <1
CC(=O)Nc1cccc(C(=O)OCS)c1: CC(O)=Nc1cccc(C(=O)OCS)c1; 0.432; 0.454; <1
CC(=O)Nc1cccc(C(=O)OCS)c1: C=C(O)Nc1cccc(C(=O)OCS)c1; 1.062; 1.082; <1
CC(=O)Nc1cccc(C(=O)OC[N+](=O)[O-])c1: CC(O)=Nc1cccc(C(=O)OC[N+](=O)[O-])c1; 0.421; 0.444; <1
CC(=O)Nc1cccc(C(=O)OC[N+](=O)[O-])c1: CC(O)=Nc1cccc(C(=O)OC=[N+]([O-])O)c1; 1.115; 1.106; <1
CC(=O)Nc1cccc(C(=O)OC[N+](=O)[O-])c1: C=C(O)Nc1cccc(C(=O)OC=[N+]([O-])O)c1; 1.739; 1.736; <1
CC(=O)Nc1cccc(C(=O)OC[N+](=O)[O-])c1: CC(=O)Nc1cccc(C(=O)OC=[N+]([O-])O)c1; 0.756; 0.734; <1
CC(=O)OCOC(=O)c1cccc(Br)c1: C=C(O)OCOC(=O)c1cccc(Br)c1; 1.095; 1.147; <1